## Tautomeric equilibria (calculated, gas phase, 298.15 K, machine-learned potential, ±0.4 kcal/mol)

tautomer A               tautomer B               ΔH (A to B) (kcal/mol)  ΔG (A to B) (kcal/mol)  B at equilibrium (%)
NC1CCC(O)=C(O)C1         NC1CCC(=O)C(O)C1         -9.4                    -8.8                    >99
NC1C=C(O)C(O)CC1         NC1CCC(=O)C(O)C1         -12.1                   -12.0                   >99
NC1CCC(O)C(=O)C1         NC1CCC(=O)C(O)C1         0.2                     0.4                     35
NC1CC=C(O)C(O)C1         NC1CCC(=O)C(O)C1         -12.0                   -11.8                   >99
NC1CC=C(O)C(S)C1         NC1CCC(=O)C(S)C1         -8.6                    -8.8                    >99
NC1CCC(O)=C(S)C1         NC1CCC(=O)C(S)C1         -4.6                    -4.6                    >99
NC1C=C(S)C(O)CC1         NC1CCC(=O)C(S)C1         -12.8                   -12.6                   >99
NC1CCC(O)C(=S)C1         NC1CCC(=O)C(S)C1         -8.1                    -8.5                    >99
NC1CCC(O)=C(c2ccccc2)C1  NC1CCC(=O)C(c2ccccc2)C1  -5.4                    -5.3                    >99
NC1CC=C(O)C(c2ccccc2)C1  NC1CCC(=O)C(c2ccccc2)C1  -8.8                    -8.7                    >99
NC1CC=C(O)CC1            NC1CCC(=O)CC1            -9.5                    -9.5                    >99